Electron affinities of radicals, computed (isolated molecules, 298.15 K, from a machine-learned potential, ±0.6 kcal/mol)

{"radical": "C#CC[N]S(=O)(=O)c1cccc(C(C)C)c1", "anion": "C#CC[N-]S(=O)(=O)c1cccc(C(C)C)c1", "electron_affinity_kcal_per_mol": 76.4}
{"radical": "C#CC[N]S(=O)(=O)c1cccc(C(F)(F)F)c1", "anion": "C#CC[N-]S(=O)(=O)c1cccc(C(F)(F)F)c1", "electron_affinity_kcal_per_mol": 83.3}
{"radical": "[C]#CCNS(=O)(=O)c1cccc(C(C)C)c1", "anion": "[C-]#CCNS(=O)(=O)c1cccc(C(C)C)c1", "electron_affinity_kcal_per_mol": 84.3}
{"radical": "[C]#CCNS(=O)(=O)c1cccc(C(F)(F)F)c1", "anion": "[C-]#CCNS(=O)(=O)c1cccc(C(F)(F)F)c1", "electron_affinity_kcal_per_mol": 87.9}